Heats of reaction (calculated, gas phase, 298.15 K, from a machine-learned potential, ±0.03 eV)

reaction: type | heat of reaction (eV)
NCc1coc(CN)n1 + methane (C) = methylamine (CN) + Cc1nc(CN)co1: exchange of groups with methane | 0.148
NCc1coc(CN)n1 + nitric acid (O[N+](=O)[O-]) = NCc1nc(CN)c([N+](=O)[O-])o1 + water (O): nitration of the aromatic ring with nitric acid | -1.010
NCc1coc(CN)n1 + chlorine (ClCl) = NCc1nc(CN)c(Cl)o1 + hydrogen chloride (Cl): chlorination of the aromatic ring | -1.090
NCc1coc(CN)n1 + chlorine (ClCl) = NCc1nc(C(N)Cl)co1 + hydrogen chloride (Cl): chlorination of a saturated carbon | -1.457
CS(=O)(=O)c1conn1 + chlorine (ClCl) = O=S(=O)(CCl)c1conn1 + hydrogen chloride (Cl): chlorination of a saturated carbon | -0.975
CS(=O)(=O)c1conn1 + nitric acid (O[N+](=O)[O-]) = CS(=O)(=O)c1nnoc1[N+](=O)[O-] + water (O): nitration of the aromatic ring with nitric acid | -0.496
CS(=O)(=O)c1conn1 + chlorine (ClCl) = CS(=O)(=O)c1nnoc1Cl + hydrogen chloride (Cl): chlorination of the aromatic ring | -0.971